**Geometry, computed (isolated molecules, Å, at the energy minimum)**

Cc1nc([P@@](C)[C@H](CN)C(F)F)cc(NO)c1[C@@H](O)P(C)C, C13H23F2N3O2P2

Rotational constants (GHz): 0.410, 0.126, 0.119

45
Cc1nc([P@@](C)[C@H](CN)C(F)F)cc(NO)c1[C@@H](O)P(C)C
H -4.800 -2.361 -1.795
C 3.101 -0.620 0.259
C 4.555 0.508 1.982
H 5.915 -0.363 3.229
O -3.955 0.851 -1.213
P 2.297 1.895 1.147
C -3.005 -0.191 -1.010
H -1.823 -3.374 -2.743
C -1.797 -1.169 1.547
H -2.795 -0.844 1.843
H 5.103 -1.430 2.310
H -4.585 -2.515 -3.552
H -1.898 -2.119 1.024
F 3.808 -1.773 0.477
H -3.506 1.570 -1.673
H -0.923 -2.355 -1.623
C -1.924 -2.640 -1.945
C 3.130 0.259 1.483
N 0.045 0.328 1.174
H 2.097 -0.909 -0.044
C -1.117 -0.132 0.695
H 2.559 -0.257 2.258
C -1.678 0.318 -0.509
H -5.204 -1.005 -2.869
H 1.155 1.425 3.259
P -2.812 -1.172 -2.594
H -1.800 1.048 -3.042
H 5.201 0.690 1.116
N 5.004 -0.580 2.848
F 3.701 -0.009 -0.801
C 0.695 1.272 0.480
H 1.177 3.164 2.879
C 1.758 2.243 2.869
N -1.548 1.808 -2.411
H -1.199 -1.325 2.440
H -3.454 -0.846 -0.264
H -1.104 3.482 -3.153
C 0.227 1.785 -0.721
H 2.635 2.389 3.499
H 0.789 2.531 -1.258
O -0.652 2.636 -3.130
H 4.569 1.423 2.578
H -2.456 -3.101 -1.112
C -4.515 -1.832 -2.706
C -0.973 1.296 -1.228

Cc1nc([P@@](C)[C@H](CN)C(F)F)cc(NO)c1[C@H](O)P(C)C, C13H23F2N3O2P2

Rotational constants (GHz): 0.456, 0.117, 0.113

45
Cc1nc([P@@](C)[C@H](CN)C(F)F)cc(NO)c1[C@H](O)P(C)C
N 0.220 0.855 -0.232
C 3.464 -2.412 0.891
C 0.105 3.392 1.437
H -2.840 4.804 -2.390
C 1.782 -0.214 -1.712
F -3.115 1.028 -0.893
H 3.343 -4.525 -1.067
H -1.873 -0.282 2.145
H -1.368 5.056 0.107
H 1.479 -0.807 -2.575
N -0.955 -2.754 1.548
C -2.158 4.591 -0.478
C -3.254 2.380 -0.857
C 1.023 -2.835 -0.491
H 2.763 -0.566 -1.394
H -0.148 -3.290 1.865
C -1.122 -0.315 1.372
P 2.088 -3.624 0.832
C -1.965 3.061 -0.470
O -1.784 -2.582 2.685
C 0.769 -0.307 -0.604
H -2.604 -3.007 2.425
H 4.242 -2.791 1.552
C -0.709 0.842 0.730
P -1.459 2.451 1.224
H 2.062 -5.623 -0.517
H -3.095 4.833 0.031
N -2.164 5.240 -1.781
F -3.650 2.750 -2.114
H 0.710 3.366 0.532
H 0.660 2.920 2.246
H -0.101 4.419 1.729
H 1.652 -2.658 -1.363
H 3.897 -2.242 -0.096
C -0.543 -1.521 0.995
H -1.185 2.772 -1.180
H 1.866 0.826 -2.014
C 2.843 -4.940 -0.190
H -1.261 5.130 -2.225
O 0.042 -3.774 -0.922
H -0.678 -3.761 -0.279
H -4.076 2.613 -0.178
H 3.107 -1.466 1.297
H 3.567 -5.496 0.403
C 0.423 -1.535 -0.022

CCOC(=O)c1nocc1[C@@](C)(CC)[C@@H](Cl)C#Cn1cncn1, C15H17ClN4O3

Rotational constants (GHz): 0.410, 0.131, 0.114

40
CCOC(=O)c1nocc1[C@@](C)(CC)[C@@H](Cl)C#Cn1cncn1
H 1.118 2.807 -1.059
N 0.962 1.905 3.449
H -2.845 0.343 -4.487
N -1.634 -1.294 -3.843
Cl -1.725 -0.588 1.020
H -0.291 3.977 1.369
C -1.238 -0.910 -2.611
C 0.225 1.805 1.290
H -1.701 1.896 -1.548
H 2.331 -2.309 3.534
H 0.634 1.487 -2.106
H 1.570 -2.141 5.131
H 2.242 -0.046 -0.931
N -1.254 -2.485 -4.396
N -2.587 -1.317 -5.814
C -1.852 -2.442 -5.566
O 1.696 -0.958 1.678
C 1.210 -0.307 2.573
C 1.400 -2.110 4.059
O 1.010 -0.741 3.808
H 0.406 -0.684 0.090
H -1.173 3.258 -0.573
C 0.305 -3.059 3.636
C 0.981 1.724 -1.097
C -2.429 -0.622 -4.717
C -0.901 -0.536 -1.518
H -2.233 2.030 0.135
C -1.400 2.193 -0.545
H 2.686 1.253 0.163
O 0.534 3.149 3.048
C 0.094 3.063 1.784
H 3.052 1.384 -1.556
H 0.593 -4.080 3.884
H 0.136 -2.999 2.563
C -0.166 1.395 -0.114
H -0.623 -2.825 4.153
C -0.473 -0.116 -0.196
H -1.757 -3.248 -6.272
C 2.312 1.036 -0.836
C 0.785 1.113 2.417

C=C/C=C(/Cc1ccccc1)C(=O)c1cccs1, C16H14OS

Rotational constants (GHz): 0.456, 0.344, 0.262

32
C=C/C=C(/Cc1ccccc1)C(=O)c1cccs1
H -4.082 -0.837 2.467
O 1.432 1.075 2.239
H 3.792 -0.344 -2.025
C -0.885 2.675 -1.452
H 1.604 -1.635 1.948
C 1.256 -1.620 -0.165
C -3.679 0.167 2.464
H 3.057 -0.564 0.323
H -1.327 0.627 -0.734
C -1.458 -0.675 1.861
H -4.352 0.977 2.702
C -0.788 1.552 -0.599
C 0.094 1.754 0.437
H 0.224 -2.616 1.437
C -0.075 3.703 -1.041
H -1.852 -1.685 1.920
C 2.864 -0.849 -1.798
H -0.455 -2.633 -0.970
S 0.811 3.315 0.363
H 2.405 -1.271 -3.853
C -0.162 -0.524 1.545
H -1.517 2.725 -2.325
C 0.891 -2.016 -2.524
C 2.452 -0.976 -0.475
H 0.042 4.670 -1.502
C 0.758 -1.682 1.260
C 0.479 -2.136 -1.202
C -2.391 0.394 2.178
C 0.513 0.815 1.480
H 0.282 -2.427 -3.318
H -2.015 1.410 2.187
C 2.085 -1.368 -2.826

C=C/C=C(\Cc1ccccc1)C(=O)c1cccs1, C16H14OS

Rotational constants (GHz): 0.453, 0.289, 0.223

32
C=C/C=C(\Cc1ccccc1)C(=O)c1cccs1
C -1.414 -0.316 -1.406
C -0.677 0.719 1.847
H 0.156 0.688 2.540
H -1.256 -2.422 -1.759
C -0.840 -0.320 1.003
C -0.345 -0.019 -3.974
C 3.894 -1.682 1.791
H -0.321 -2.164 -4.034
H 4.838 -2.130 2.050
C -1.951 -0.467 -0.001
H -0.491 2.094 -3.616
H -1.937 3.743 2.874
H 1.878 0.806 0.867
C 2.284 -0.142 1.182
S 2.476 -2.630 1.773
H 4.424 0.375 1.384
H -0.452 2.834 3.496
C -1.184 0.954 -1.937
H -2.381 1.965 1.282
H -2.383 -1.460 0.117
C 0.084 -1.490 1.067
C -0.657 1.104 -3.214
C 1.515 -1.274 1.331
C -1.295 2.877 2.819
H -2.735 0.264 0.180
H 0.066 0.096 -4.968
C -1.530 1.888 1.945
C -0.563 -1.287 -3.450
H -1.421 1.831 -1.346
C 3.654 -0.378 1.447
C -1.095 -1.435 -2.172
O -0.343 -2.621 0.882

CC(=O)NCOC(=N)CC1CC1, C8H14N2O2

Rotational constants (GHz): 1.381, 0.523, 0.454

26
CC(=O)NCOC(=N)CC1CC1
H -1.364 2.958 -2.195
H 0.386 -1.970 2.294
C -2.365 0.112 0.386
C -1.401 2.005 -2.717
H 3.458 -1.814 1.576
H 1.507 -0.618 2.486
C 2.558 -0.581 -0.039
H 0.405 1.362 2.384
H -2.770 0.562 1.288
H -0.385 1.708 -2.976
O -2.493 -0.095 -2.380
O -1.258 -0.725 0.756
H 2.758 0.335 0.498
H 2.633 -0.504 -1.112
H 0.919 -2.051 -0.172
H -1.471 1.899 -0.162
C -0.305 -0.131 1.495
C 2.977 -1.874 0.611
H 3.334 -2.669 -0.025
N -0.393 1.098 1.818
C 1.525 -1.506 0.537
C 0.806 -1.094 1.799
H -1.968 2.108 -3.637
C -2.018 0.909 -1.886
H -3.070 -0.556 -0.092
N -2.002 1.132 -0.535